# Computed geometry (gas phase, Å, at the energy minimum)

38
C16H22
H 1.8692 -4.5200 -2.2311
C 1.2978 -3.7396 -1.7447
C -0.1591 -1.7299 -0.5232
H -2.9460 2.0620 1.0026
C -0.0572 0.9247 -2.1731
H 0.8158 0.6581 -0.2025
H 1.3605 -4.9736 1.3905
H 0.3942 0.6566 1.9130
C -0.8277 2.3744 1.3591
C 0.8272 2.8096 -0.6685
H 0.4064 -5.8946 0.2347
H -1.8038 4.3122 1.2867
H -2.0231 0.5694 1.1864
C 1.2175 -5.1714 0.3295
H 0.8602 3.4305 -1.5522
H -1.3078 3.8157 2.9079
C -0.0635 -0.3406 -2.6196
C 0.9751 -2.5870 -2.4484
C -0.5132 2.4264 -0.1276
C 0.2555 -1.5511 -1.8462
H 1.6394 2.9650 0.0261
H -2.4030 1.5531 2.6044
H -0.1003 4.3811 1.7455
C -2.1272 1.5927 1.5496
H 1.2976 -2.4780 -3.4759
H -0.7577 -0.9661 -0.0467
H 0.0226 1.7561 3.2360
C 0.1625 -2.8861 0.1764
C 0.3320 1.3889 -0.8325
H -1.3519 2.7822 -0.7172
H -0.3012 -0.5025 -3.6648
C 0.2760 1.7078 2.1764
C 0.8989 -3.9088 -0.4196
H 2.1224 -5.6372 -0.0563
H -0.1716 -2.9987 1.2004
C -1.0212 3.8074 1.8551
H -0.3326 1.7052 -2.8759
H 1.2369 2.2061 2.0457
SMILES: Cc1ccc(/C=C\[C@H]2C[C@@H]2C(C)(C)C)cc1

29
C14H13NO
C 1.1220 -1.2808 0.1838
C -1.2859 0.0447 -1.2788
H -1.4138 -2.0136 -0.6341
H 2.8064 2.4397 4.1522
C 2.8617 1.1148 2.4627
H -1.3420 1.9899 -2.1562
H -2.9109 -2.6790 -2.4494
H 1.1233 -2.1980 0.7747
H -2.8489 1.3076 -4.0032
N 0.8946 1.9341 3.6027
C -0.0075 -0.3710 0.6977
H 3.9409 1.1060 2.3984
C 2.2217 1.8642 3.4459
C 2.0628 0.3888 1.5930
C 0.1385 1.2360 2.7508
H -3.6411 -1.0405 -4.1543
H 2.6968 0.1059 -0.4266
C 0.6842 0.4538 1.7448
C -2.5375 0.5809 -3.2661
H 3.2686 -1.1567 0.6573
C -2.9849 -0.7370 -3.3521
C -1.7241 -1.2750 -1.3569
H 0.9778 -1.5498 -0.8599
C -2.5752 -1.6529 -2.3959
C 2.4262 -0.5028 0.4379
C -1.6948 0.9720 -2.2395
H -0.9337 1.3086 2.8868
O -0.4647 0.5364 -0.3072
H -0.8607 -0.9263 1.0915
SMILES: c1ccc(O[C@H]2CCc3ccncc32)cc1

22
C8H12F2
H 0.1484 -0.7304 -2.8254
H -0.5130 2.1853 -0.8144
H 0.0451 1.0727 -2.6404
C 0.8931 -0.0968 -0.8761
H -0.8128 -2.0606 -0.3335
H -0.9155 0.0031 1.9378
C -1.1527 1.3783 -0.4570
H -2.1869 -1.0976 0.2056
C 1.5529 0.5450 0.3156
H -0.5157 -1.6835 2.0923
H 1.1859 1.5462 0.5349
C 0.1188 0.1128 -2.1508
H 1.6879 -1.3586 1.2892
C -0.6014 0.0263 -0.8177
H 1.1507 -1.1542 -0.8594
F -2.3933 1.5312 -1.0740
C 1.0933 -0.4491 1.4052
C -0.4087 -0.8210 1.4344
C -1.1045 -1.0898 0.0678
H 2.6422 0.5749 0.2914
F 1.4070 0.0588 2.6637
H -1.3210 1.5067 0.6108
SMILES: FC[C@]12CC[C@H](F)C[C@@H]1C2

22
C8H12F2
F 1.7685 1.3916 -2.3732
C 1.1698 0.5442 -1.4425
H 2.5246 0.9790 0.1507
F 0.0280 -2.7588 1.0134
C 0.6561 0.3491 1.0112
H -0.7654 1.4393 -1.5246
H -0.5752 -1.5930 -1.1817
H 1.2313 -0.0319 1.8438
C -0.9258 -0.6197 -0.8308
H -1.1267 1.6463 0.7736
C -0.7371 0.8155 1.3452
H -1.8173 -2.0560 1.3573
H -1.0563 0.7873 2.3774
C -0.3134 0.4630 -1.7138
H 1.6229 -0.4410 -1.5778
H -0.4779 0.2257 -2.7641
H -0.5528 -1.5357 2.4978
H 1.2267 2.1421 -0.0554
C 1.4599 1.0756 -0.0552
C -0.7846 -1.7146 1.4476
H -2.0136 -0.6186 -0.9267
C -0.5417 -0.4894 0.6279
SMILES: FC[C@]12CC[C@@H](F)C[C@H]1C2

34
C10H18N2O3S
H 1.7610 -0.1424 1.9250
H 1.2620 0.6748 -2.5569
C 0.5041 1.4401 -2.7086
H -0.6275 -0.7845 -1.9400
H 2.1093 -4.9535 2.4351
H -0.7785 -1.9440 0.8483
C -1.6722 2.3612 -1.7895
C 0.7559 -2.7380 2.0752
H -0.3446 3.9549 -1.1831
H -2.0661 -0.2013 -1.4289
H 0.1368 1.3826 -3.7312
C 1.8906 -4.6609 1.4117
O 0.9850 -0.6393 -0.4132
C 0.8537 0.4128 1.7064
N -1.2946 -0.0319 -2.0624
O 1.7024 -2.4100 2.7393
H 0.9396 1.4278 2.0854
H -1.3313 -2.5143 2.4194
S -0.5251 -0.3232 2.6248
C -0.6691 2.4932 0.3652
H -1.7731 2.7575 -2.7968
H 0.1120 2.9789 0.9466
C 0.5830 0.3368 0.2214
C -0.6538 1.2195 -1.7458
N -0.1556 1.3178 -0.3360
H 2.7269 -4.0926 1.0139
C -0.5366 -1.9699 1.9088
H -1.9413 4.0689 -0.4434
H 0.9577 2.4167 -2.5436
O 0.6964 -3.8711 1.3634
H -1.4802 2.2146 1.0433
H 1.6892 -5.5302 0.7970
C -1.1711 3.3753 -0.7716
H -2.6451 1.9738 -1.4792
SMILES: COC(=O)CSCC(=O)N1CCC[C@]1(C)N

39
C12H17F4N3O3
C -0.0875 -2.6378 0.7875
H 2.7021 -1.4020 -2.0051
H 3.5331 -1.7961 1.8390
H -1.7802 -1.0033 -0.4428
H -1.3179 3.2578 1.4763
H 1.4247 1.1683 0.0508
C -0.7150 2.6396 2.1560
H 0.8651 4.0373 0.4906
N -2.5115 0.9650 -3.3245
O 1.7667 -1.2846 -1.7952
N 0.5503 2.2204 1.5804
H -0.8589 -0.1832 1.5589
C -1.9765 -2.6824 -2.1524
H -1.1046 -2.6076 1.1776
C -1.6732 0.6919 -2.5777
C 0.4453 1.2102 0.5374
C 0.2462 -1.3033 0.1108
H 0.8463 -0.3358 1.9547
H 0.3315 0.3907 -2.1346
H 0.5994 -2.8167 1.6084
F -1.8334 -3.4506 -3.2139
O -0.8369 -1.9855 -1.9946
O 2.6218 -1.6790 1.5634
N 2.7603 -1.5641 0.1700
H 1.5726 3.9472 2.1138
H -0.0155 -3.4616 0.0819
C 0.1518 -0.1618 1.1399
F -2.2479 -3.4691 -1.1013
H -1.5831 1.6009 -0.1007
F -3.0448 -1.9057 -2.3212
H 2.3005 3.0398 0.7885
C -0.8177 -0.9921 -0.9601
F -0.2988 2.6835 -1.1829
C -0.5897 1.4899 -0.5426
C 1.6572 -1.3909 -0.4494
C 1.3555 3.3754 1.2123
C -0.6203 0.3895 -1.6056
H -0.5125 3.2297 3.0482
H -1.3048 1.7758 2.4582
SMILES: CN(C)[C@H]1C[C@](C)(/C(O)=N\O)[C@H](OC(F)(F)F)[C@@H](C#N)[C@@H]1F